Isomers, computed (gas phase, 298.15 K, from a machine-learned potential, ±0.9 kJ/mol)

C11H15NO:

isomer                relative enthalpy (kJ/mol)
CCN(C)/C=C\Oc1ccccc1  0.7
CCN(C)/C=C/Oc1ccccc1  0.0

C6H8O5:

isomer                relative enthalpy (kJ/mol)
COC(=O)/C=C\OCC(=O)O  3.7
COC(=O)/C=C/OCC(=O)O  0.0